# Conformers, calculated (gas phase, atoms numbered as in the SMILES, hydrogens last, ±0.1 kcal/mol)

## CS(=O)(=O)C=C=CC(F)F

conformer,shape,energy above the lowest (kcal/mol)
1,C1-S2-C5-C6 106°; C6-C7-C8-F9 -4°,0.00
2,C1-S2-C5-C6 -97°; C6-C7-C8-F9 -8°,0.49

## CS(=O)(=O)C=C=CC(N)=O

conformer,shape,energy above the lowest (kcal/mol)
1,C1-S2-C5-C6 90°; C6-C7-C8-N9 -34°; C7-C8-N9-H16 -15°; hydrogen bond N9-H···O4 2.22 Å,0.00
2,C1-S2-C5-C6 -87°; C6-C7-C8-N9 174°; C7-C8-N9-H16 -2°,2.32